# Calculated electron affinities of radicals (isolated molecules, 298.15 K, machine-learned potential, ±3 kJ/mol)

radical,anion,electron affinity (kJ/mol)
[CH2]C(=O)c1cc(F)nc(OC)n1,[CH2-]C(=O)c1cc(F)nc(OC)n1,243.1
[CH2]S(=O)(=O)c1cc(Br)nc(C(F)(F)F)n1,[CH2-]S(=O)(=O)c1cc(Br)nc(C(F)(F)F)n1,306.9
[CH2]S(=O)(=O)c1cc(Br)nc(Cc2ccccc2)n1,[CH2-]S(=O)(=O)c1cc(Br)nc(Cc2ccccc2)n1,281.0